Calculated bond dissociation enthalpy by substituent (gas phase, 298.15 K, machine-learned potential, ±0.5 kcal/mol)

substituent,molecule,product,bond dissociation enthalpy (kcal/mol)
2-furyl,CC(C)C(C=O)Cc1ccco1,CC(C)C([CH]c1ccco1)C=O + [H],84.4
4-aminophenyl,CC(C)C(C=O)Cc1ccc(N)cc1,CC(C)C([CH]c1ccc(N)cc1)C=O + [H],85.5
mercapto,CC(C)C(C=O)CS,CC(C)C([CH]S)C=O + [H],94.0
dihydroxyboryl,CC(C)C(C=O)CB(O)O,CC(C)C([CH]B(O)O)C=O + [H],94.7
chloro,CC(C)C(C=O)CCl,CC(C)C([CH]Cl)C=O + [H],96.2
H,CC(C)C(C)C=O,[CH2]C(C=O)C(C)C + [H],100.9